# Proton affinities (calculated, gas phase, 298.15 K, ±0.02 eV)

## CC(C)COCCc1ccccc1

| ion formed | atom | proton affinity (eV) |
| --- | --- | --- |
| CC(C)C[OH+]CCc1ccccc1 | O | 8.987 |

## CC(C)COCN

| ion formed | atom | proton affinity (eV) |
| --- | --- | --- |
| CC(C)COC[NH3+] | N | 9.280 |